**Bond dissociation enthalpy by substituent, computed (gas phase, 298.15 K, ±0.5 kcal/mol)**

substituent	molecule	product	bond dissociation enthalpy (kcal/mol)
H	COC[Si](C)(C)C	C[O] + [CH2][Si](C)(C)C	79.5
acetoxy	CC(=O)OCOC[Si](C)(C)C	CC(=O)OC[O] + [CH2][Si](C)(C)C	79.1
chloromethyl	C[Si](C)(C)COCCCl	[CH2][Si](C)(C)C + [O]CCCl	80.0
4-pyridyl	C[Si](C)(C)COCc1ccncc1	[CH2][Si](C)(C)C + [O]Cc1ccncc1	80.6
cyclobutyl	C[Si](C)(C)COCC1CCC1	[CH2][Si](C)(C)C + [O]CC1CCC1	79.6
4-aminophenyl	C[Si](C)(C)COCc1ccc(N)cc1	[CH2][Si](C)(C)C + Nc1ccc(C[O])cc1	80.3

substituent	molecule	product	bond dissociation enthalpy (kcal/mol)
trifluoromethoxy	O=[N+]([O-])C(Cl)CCOC(F)(F)F	O=[N+]([O-])C(Cl)C[CH]OC(F)(F)F + [H]	99.1
chloromethyl	O=[N+]([O-])C(Cl)CCCCl	O=[N+]([O-])C(Cl)C[CH]CCl + [H]	98.9
phenoxy	O=[N+]([O-])C(Cl)CCOc1ccccc1	O=[N+]([O-])C(Cl)C[CH]Oc1ccccc1 + [H]	95.9
cyano	N#CCCC(Cl)[N+](=O)[O-]	N#C[CH]CC(Cl)[N+](=O)[O-] + [H]	94.4
H	CCC(Cl)[N+](=O)[O-]	[CH2]CC(Cl)[N+](=O)[O-] + [H]	102.4
4-(trifluoromethyl)phenyl	O=[N+]([O-])C(Cl)CCc1ccc(C(F)(F)F)cc1	O=[N+]([O-])C(Cl)C[CH]c1ccc(C(F)(F)F)cc1 + [H]	89.1
nitro	O=[N+]([O-])CCC(Cl)[N+](=O)[O-]	O=[N+]([O-])[CH]CC(Cl)[N+](=O)[O-] + [H]	98.3